Reaction energies, calculated (gas phase, 298.15 K, machine-learned potential, ±0.7 kcal/mol):

| reaction | heat of reaction (kcal/mol) | ΔG (kcal/mol) |
| --- | --- | --- |
| CC(C)c1ccn[nH]1 + O[N+](=O)[O-] → CC(C)c1cc([N+](=O)[O-])n[nH]1 + O | -27.4 | -26.2 |